**Computed electron affinities of radicals (isolated molecules, 298.15 K, from a machine-learned potential, ±2 kJ/mol)**

{"radical": "Cn1cnc(C([O])=O)n1", "anion": "Cn1cnc(C(=O)[O-])n1", "electron_affinity_kj_per_mol": 330.0}